Computed bond dissociation enthalpies (gas phase, 298.15 K, some bonds left out, machine-learned potential, ±2 kJ/mol)

OOCS

bond: radicals formed, bond dissociation enthalpy (kJ/mol)
O-O: [OH] + [O]CS, 187.2
C-O: [O]O + [CH2]S, 272.4
S-H: OOC[S] + [H], 366.0
O-H: [O]OCS + [H], 368.0

Oc1cccc(C=CN2CCCN2)n1

N-H: Oc1cccc(C=CN2CCC[N]2)n1 + [H], 301.4
C-N: [CH]=Cc1cccc(O)n1 + C1C[N]NC1, 339.2
C-H: Oc1cccc(C=CN2[CH]CCN2)n1 + [H], 374.3
O-H: [O]c1cccc(C=CN2CCCN2)n1 + [H], 392.3
C-H: Oc1cccc(C=CN2CC[CH]N2)n1 + [H], 398.1
C-H: Oc1cccc(C=CN2C[CH]CN2)n1 + [H], 413.1
C-H: Oc1cccc(C=[C]N2CCCN2)n1 + [H], 450.3
C-H: Oc1cccc([C]=CN2CCCN2)n1 + [H], 454.5
C-H: Oc1c[c]cc(C=CN2CCCN2)n1 + [H], 469.1
C-H: Oc1cc[c]c(C=CN2CCCN2)n1 + [H], 475.8
C-O: [OH] + [c]1cccc(C=CN2CCCN2)n1, 476.9
C-H: Oc1[c]ccc(C=CN2CCCN2)n1 + [H], 481.8
C-C: Oc1ccc[c]n1 + [CH]=CN1CCCN1, 488.2

CS(=O)(=O)C(N)C(=O)OCC=O

C-S: C[S](=O)=O + N[CH]C(=O)OCC=O, 211.1
C-H: CS(=O)(=O)[C](N)C(=O)OCC=O + [H], 339.9
C-C: [CH2]OC(=O)C(N)S(C)(=O)=O + [CH]=O, 341.5
C-C: CS(=O)(=O)[CH]N + O=[C]OCC=O, 345.8
C-O: CS(=O)(=O)C(N)C([O])=O + [CH2]C=O, 347.0
C-N: CS(=O)(=O)[CH]C(=O)OCC=O + [NH2], 364.2
C-H: CS(=O)(=O)C(N)C(=O)OC[C]=O + [H], 377.7
C-H: CS(=O)(=O)C(N)C(=O)O[CH]C=O + [H], 379.9
C-O: CS(=O)(=O)C(N)[C]=O + [O]CC=O, 425.3
C-H: [CH2]S(=O)(=O)C(N)C(=O)OCC=O + [H], 438.2
N-H: CS(=O)(=O)C([NH])C(=O)OCC=O + [H], 438.3

OOCC=CC1CC1

O-O: [OH] + [O]CC=CC1CC1, 188.9
C-O: [O]O + [CH2]C=CC1CC1, 224.8
O-H: [O]OCC=CC1CC1 + [H], 360.3
C-H: OOCC=C[C]1CC1 + [H], 397.6
C-H: OOCC=[C]C1CC1 + [H], 449.6
C-H: OOCC=CC1[CH]C1 + [H], 455.8
C-H: OOC[C]=CC1CC1 + [H], 458.8
C-C: [CH]=CCOO + [CH]1CC1, 465.1

O=CC=Cc1ccc(F)cc1

C-H: O=[C]C=Cc1ccc(F)cc1 + [H], 378.6
C-C: [CH]=O + [CH]=Cc1ccc(F)cc1, 411.0
C-H: O=CC=[C]c1ccc(F)cc1 + [H], 440.3
C-H: O=C[C]=Cc1ccc(F)cc1 + [H], 471.0
C-H: O=CC=Cc1[c]cc(F)cc1 + [H], 472.4
C-H: O=CC=Cc1c[c]c(F)cc1 + [H], 482.9
C-C: [CH]=CC=O + Fc1cc[c]cc1, 499.2
C-F: O=CC=Cc1cc[c]cc1 + [F], 529.8

CC(=O)NC1CCC(Oc2ccccc2)C1=O

C-O: CC(=O)NC1CC[CH]C1=O + [O]c1ccccc1, 233.5
C-H: CC(=O)N[C]1CCC(Oc2ccccc2)C1=O + [H], 328.0
C-H: CC(=O)NC1CC[C](Oc2ccccc2)C1=O + [H], 351.0
C-N: CC([NH])=O + O=C1[CH]CCC1Oc1ccccc1, 367.1
C-C: [CH3] + O=[C]NC1CCC(Oc2ccccc2)C1=O, 376.8
C-N: C[C]=O + [NH]C1CCC(Oc2ccccc2)C1=O, 407.3
C-H: [CH2]C(=O)NC1CCC(Oc2ccccc2)C1=O + [H], 414.5
C-H: CC(=O)NC1C[CH]C(Oc2ccccc2)C1=O + [H], 415.9
C-H: CC(=O)NC1[CH]CC(Oc2ccccc2)C1=O + [H], 418.4
C-O: CC(=O)NC1CCC([O])C1=O + [c]1ccccc1, 420.3
N-H: CC(=O)[N]C1CCC(Oc2ccccc2)C1=O + [H], 450.7
C-H: CC(=O)NC1CCC(Oc2c[c]ccc2)C1=O + [H], 470.7
C-H: CC(=O)NC1CCC(Oc2[c]cccc2)C1=O + [H], 473.7
C-H: CC(=O)NC1CCC(Oc2cc[c]cc2)C1=O + [H], 474.9

N#Cc1ccc(CC(O)C#N)cc1

C-C: [CH2]c1ccc(C#N)cc1 + N#C[CH]O, 275.1
C-O: N#C[CH]Cc1ccc(C#N)cc1 + [OH], 360.5
C-H: N#C[C](O)Cc1ccc(C#N)cc1 + [H], 363.2
C-H: N#Cc1ccc([CH]C(O)C#N)cc1 + [H], 379.4
C-C: N#Cc1cc[c]cc1 + [CH2]C(O)C#N, 441.2
O-H: N#Cc1ccc(CC([O])C#N)cc1 + [H], 456.3
C-C: N#Cc1ccc(C[CH]O)cc1 + [C]#N, 474.5
C-H: N#Cc1c[c]c(CC(O)C#N)cc1 + [H], 474.6
C-H: N#Cc1[c]cc(CC(O)C#N)cc1 + [H], 479.9
C-C: [C]#N + N#CC(O)Cc1cc[c]cc1, 557.2

C=C(CC#N)C1CC1

C-H: C=C([CH]C#N)C1CC1 + [H], 347.8
C-C: C=[C]C1CC1 + [CH2]C#N, 380.9
C-H: C=C(CC#N)[C]1CC1 + [H], 403.2
C-C: [CH2]C(=C)C1CC1 + [C]#N, 452.7
C-H: C=C(CC#N)C1[CH]C1 + [H], 458.5
C-C: C=[C]CC#N + [CH]1CC1, 461.9
C-H: [CH]=C(CC#N)C1CC1 + [H], 471.3